**Computed proton affinities (isolated molecules, 298.15 K, machine-learned potential, ±0.5 kcal/mol)**

O=C(O)c1cnsc1

ion formed,atom,proton affinity (kcal/mol)
O=C(O)c1c[nH+]sc1,N,204.8
OC(=[OH+])c1cnsc1,O,190.6

O=C(O)c1conn1

ion formed,atom,proton affinity (kcal/mol)
OC(=[OH+])c1conn1,O,187.2
O=C(O)c1con[nH+]1,N,187.1
O=C(O)c1co[nH+]n1,N,177.9
O=C([OH2+])c1conn1,O,166.0